Electron affinities of radicals (calculated, isolated molecules, 298.15 K, ±1.8 kJ/mol):

radical,anion,electron affinity (kJ/mol)
CSC1=C[N]N=N1,CSc1c[n-]nn1,295
CSc1cc([NH])c[nH]1,CSc1cc([NH-])c[nH]1,93
CSC1=CC(N)=C[N]1,CSc1cc(N)c[n-]1,168
CSC1=C[N]C=C1,CSc1cc[n-]c1,219
CSC1=N[N]N=C1,CSc1cn[n-]n1,295